**Heart of single atoms of C, Cl and Mg, C7Cl6Mg6, computed**

Start (Å):
C (-0.10, 2.18, -0.02); Mg (2.65, 4.84, -0.03); C (4.57, 4.81, 0.01); Cl (6.37, 3.44, 0.00); Mg (6.71, 1.55, -0.04); C (6.12, -0.33, -0.07); Cl (4.85, -1.93, -0.05); Mg (3.31, -3.31, -0.04); C (1.84, -4.70, 0.04); Cl (0.56, -6.35, 0.04); Mg (-1.79, -4.76, 0.10); C (-3.37, -3.31, -0.01); Cl (-4.85, -1.93, 0.09); Mg (-6.09, -0.45, 0.01); C (-6.77, 1.51, -0.05); Cl (-6.25, 3.54, -0.06); Mg (-4.69, 4.89, -0.11); C (-2.64, 4.88, -0.03); Cl (-1.02, 3.92, -0.05)

Relaxed: C7Cl6Mg6
Energy released: 25.6 eV, ±2%

Relaxed positions (Å):
C -0.49 4.30 -0.04
Mg 0.20 2.33 -0.02
C 0.56 0.32 0.01
Cl 4.60 0.55 -0.23
Mg 5.52 -1.57 0.06
C 7.39 -2.34 0.10
Cl 3.42 -2.59 0.31
Mg 2.44 -0.44 0.02
C -1.09 -3.37 -0.19
Cl 0.27 -4.28 -0.31
Mg -1.20 -0.72 0.07
C -2.13 -2.73 -0.11
Cl -3.33 0.28 0.34
Mg -4.10 -1.93 0.07
C -5.97 -2.70 0.01
Cl -4.44 5.23 -0.23
Mg -2.27 5.54 -0.11
C -0.61 6.97 -0.05
Cl 0.64 5.65 0.01